Calculated positions (Å), molecules relaxed and distorted. Atoms in the order of the SMILES, hydrogens last

N/C=C\OCOc1ccccc1

262 meV higher:
23
positions
N 3.534 0.309 -2.185
C 3.223 -0.741 -1.303
C 2.043 -1.061 -0.839
O 0.990 -0.351 -1.382
C -0.246 -1.042 -1.393
O -0.688 -1.364 -0.081
C -1.223 -0.320 0.646
C -1.158 1.030 0.275
C -1.751 1.983 1.105
C -2.414 1.638 2.268
C -2.451 0.255 2.627
C -1.853 -0.703 1.841
H 2.751 0.570 -2.728
H 4.322 0.085 -2.794
H 4.129 -1.230 -0.881
H 1.825 -1.789 -0.123
H -0.978 -0.451 -1.891
H -0.140 -2.045 -1.855
H -0.603 1.327 -0.607
H -1.683 3.038 0.814
H -2.903 2.401 2.858
H -3.019 -0.022 3.526
H -1.911 -1.729 2.040

Relaxed:
23
positions
N 3.560 0.305 -2.195
C 3.273 -0.726 -1.300
C 2.045 -1.037 -0.886
O 0.967 -0.334 -1.394
C -0.234 -1.054 -1.371
O -0.685 -1.339 -0.076
C -1.224 -0.307 0.653
C -1.141 1.033 0.289
C -1.745 1.991 1.101
C -2.410 1.627 2.262
C -2.471 0.283 2.621
C -1.881 -0.684 1.821
H 2.752 0.603 -2.720
H 4.342 0.116 -2.799
H 4.117 -1.238 -0.865
H 1.839 -1.764 -0.117
H -0.960 -0.447 -1.909
H -0.105 -2.028 -1.842
H -0.590 1.336 -0.587
H -1.677 3.032 0.819
H -2.871 2.379 2.885
H -2.982 -0.016 3.526
H -1.923 -1.732 2.079

CS(=O)(=O)/C(=C/Oc1ccccc1)C1CC1

166 meV higher:
30
positions
C -1.907 2.765 -2.295
S -0.549 2.670 -1.169
O 0.661 2.567 -1.934
O -0.702 3.743 -0.229
C -0.826 1.144 -0.343
C 0.131 0.223 -0.511
O 0.015 -1.006 0.037
C 1.168 -1.761 0.143
C 2.404 -1.190 0.418
C 3.513 -2.022 0.547
C 3.383 -3.398 0.415
C 2.133 -3.951 0.153
C 1.019 -3.134 0.015
C -2.069 0.949 0.442
C -2.422 1.888 1.569
C -1.974 0.493 1.875
H -1.831 1.954 -3.012
H -2.835 2.715 -1.731
H -1.819 3.729 -2.791
H 1.011 0.417 -1.109
H 2.500 -0.122 0.546
H 4.479 -1.586 0.759
H 4.248 -4.036 0.520
H 2.013 -5.128 0.040
H 0.039 -3.540 -0.194
H -2.904 0.549 -0.121
H -1.737 2.698 1.758
H -3.468 2.126 1.698
H -2.704 -0.224 2.216
H -0.981 0.362 2.276

Relaxed:
30
positions
C -1.907 2.765 -2.295
S -0.549 2.670 -1.169
O 0.661 2.567 -1.934
O -0.702 3.743 -0.229
C -0.826 1.144 -0.343
C 0.131 0.223 -0.511
O 0.015 -1.006 0.037
C 1.168 -1.761 0.143
C 2.404 -1.190 0.418
C 3.513 -2.022 0.547
C 3.383 -3.398 0.415
C 2.133 -3.951 0.153
C 1.019 -3.134 0.015
C -2.069 0.949 0.442
C -2.422 1.888 1.569
C -1.974 0.493 1.875
H -1.831 1.954 -3.012
H -2.835 2.715 -1.731
H -1.819 3.729 -2.791
H 1.011 0.417 -1.109
H 2.500 -0.122 0.546
H 4.479 -1.586 0.759
H 4.248 -4.036 0.520
H 2.024 -5.022 0.050
H 0.039 -3.540 -0.194
H -2.904 0.549 -0.121
H -1.737 2.698 1.758
H -3.468 2.126 1.698
H -2.704 -0.224 2.216
H -0.981 0.362 2.276